Computed bond strengths (isolated molecules, 298.15 K, from a machine-learned potential, ±0.02 eV):

CC(C)CN=CCC=O

{"bond": "C-H", "radicals_formed": "[CH2]C(C)CN=CCC=O + [H] (hydrogen atom)", "bond_dissociation_enthalpy_ev": 4.436}
{"bond": "C-H", "radicals_formed": "C[C](C)CN=CCC=O + [H] (hydrogen atom)", "bond_dissociation_enthalpy_ev": 4.250}
{"bond": "C-H", "radicals_formed": "CC(C)CN=[C]CC=O + [H] (hydrogen atom)", "bond_dissociation_enthalpy_ev": 4.213}
{"bond": "C-C", "radicals_formed": "[CH3] (methyl radical) + C[CH]CN=CCC=O", "bond_dissociation_enthalpy_ev": 3.891}
{"bond": "C-H", "radicals_formed": "CC(C)CN=CC[C]=O + [H] (hydrogen atom)", "bond_dissociation_enthalpy_ev": 3.890}
{"bond": "C-H", "radicals_formed": "CC(C)[CH]N=CCC=O + [H] (hydrogen atom)", "bond_dissociation_enthalpy_ev": 3.772}
{"bond": "C-H", "radicals_formed": "CC(C)CN=C[CH]C=O + [H] (hydrogen atom)", "bond_dissociation_enthalpy_ev": 3.665}
{"bond": "C-C", "radicals_formed": "[CH]=NCC(C)C + [CH2]C=O", "bond_dissociation_enthalpy_ev": 3.576}
{"bond": "C-C", "radicals_formed": "C[CH]C (isopropyl radical) + [CH2]N=CCC=O", "bond_dissociation_enthalpy_ev": 3.361}
{"bond": "C-N", "radicals_formed": "[CH2]C(C)C + [N]=CCC=O", "bond_dissociation_enthalpy_ev": 3.337}
{"bond": "C-C", "radicals_formed": "[CH2]C=NCC(C)C + [CH]=O (formyl radical)", "bond_dissociation_enthalpy_ev": 3.108}

CC(C)CN=CCS

{"bond": "C-H", "radicals_formed": "[CH2]C(C)CN=CCS + [H] (hydrogen atom)", "bond_dissociation_enthalpy_ev": 4.416}
{"bond": "C-H", "radicals_formed": "CC(C)CN=[C]CS + [H] (hydrogen atom)", "bond_dissociation_enthalpy_ev": 4.261}
{"bond": "C-H", "radicals_formed": "C[C](C)CN=CCS + [H] (hydrogen atom)", "bond_dissociation_enthalpy_ev": 4.242}
{"bond": "C-C", "radicals_formed": "[CH3] (methyl radical) + C[CH]CN=CCS", "bond_dissociation_enthalpy_ev": 3.868}
{"bond": "S-H", "radicals_formed": "CC(C)CN=CC[S] + [H] (hydrogen atom)", "bond_dissociation_enthalpy_ev": 3.782}
{"bond": "C-H", "radicals_formed": "CC(C)[CH]N=CCS + [H] (hydrogen atom)", "bond_dissociation_enthalpy_ev": 3.747}
{"bond": "C-H", "radicals_formed": "CC(C)CN=C[CH]S + [H] (hydrogen atom)", "bond_dissociation_enthalpy_ev": 3.659}
{"bond": "C-C", "radicals_formed": "[CH]=NCC(C)C + [CH2]S", "bond_dissociation_enthalpy_ev": 3.636}
{"bond": "C-N", "radicals_formed": "[CH2]C(C)C + [N]=CCS", "bond_dissociation_enthalpy_ev": 3.332}
{"bond": "C-C", "radicals_formed": "C[CH]C (isopropyl radical) + [CH2]N=CCS", "bond_dissociation_enthalpy_ev": 3.321}
{"bond": "C-S", "radicals_formed": "[CH2]C=NCC(C)C + [SH] (sulfanyl radical)", "bond_dissociation_enthalpy_ev": 2.753}

CC(C)CN=CC[N+](=O)[O-]

{"bond": "C-H", "radicals_formed": "[CH2]C(C)CN=CC[N+](=O)[O-] + [H] (hydrogen atom)", "bond_dissociation_enthalpy_ev": 4.418}
{"bond": "C-H", "radicals_formed": "CC(C)CN=[C]C[N+](=O)[O-] + [H] (hydrogen atom)", "bond_dissociation_enthalpy_ev": 4.270}
{"bond": "C-H", "radicals_formed": "C[C](C)CN=CC[N+](=O)[O-] + [H] (hydrogen atom)", "bond_dissociation_enthalpy_ev": 4.235}
{"bond": "C-C", "radicals_formed": "[CH3] (methyl radical) + C[CH]CN=CC[N+](=O)[O-]", "bond_dissociation_enthalpy_ev": 3.895}
{"bond": "C-C", "radicals_formed": "[CH]=NCC(C)C + [CH2][N+](=O)[O-]", "bond_dissociation_enthalpy_ev": 3.833}
{"bond": "C-H", "radicals_formed": "CC(C)CN=C[CH][N+](=O)[O-] + [H] (hydrogen atom)", "bond_dissociation_enthalpy_ev": 3.822}
{"bond": "C-H", "radicals_formed": "CC(C)[CH]N=CC[N+](=O)[O-] + [H] (hydrogen atom)", "bond_dissociation_enthalpy_ev": 3.729}
{"bond": "C-N", "radicals_formed": "[CH2]C(C)C + [N]=CC[N+](=O)[O-]", "bond_dissociation_enthalpy_ev": 3.411}
{"bond": "C-C", "radicals_formed": "C[CH]C (isopropyl radical) + [CH2]N=CC[N+](=O)[O-]", "bond_dissociation_enthalpy_ev": 3.340}
{"bond": "C-N", "radicals_formed": "[CH2]C=NCC(C)C + O=[N+][O-]", "bond_dissociation_enthalpy_ev": 2.080}